**Torsional profiles (computed, gas phase, the rest relaxed at each angle, atoms numbered as in the SMILES, hydrogens last, ±0.4 kJ/mol)**

CCCc1ccc(F)cc1

C1-C2-C3-C4 angle (degrees),energy (kJ/mol)
0,19.9
15,17.0
30,10.2
45,3.6
60,0.3
75,1.4
90,6.4
105,12.3
120,15.0
135,12.7
150,7.1
165,2.0
180,0.0
195,2.0
210,7.1
225,12.7
240,15.0
255,12.3
270,6.4
285,1.4
300,0.3
315,3.6
330,10.2
345,17.0

CP(C)c1cccc2ccccc12

C1-P2-C4-C5 angle (degrees),energy (kJ/mol)
0,0.1
15,1.4
30,4.0
45,4.0
60,4.1
75,3.7
90,1.4
105,0.0
120,3.1
135,11.6
150,16.1
165,21.9
180,25.3
195,21.9
210,16.1
225,11.6
240,3.1
255,0.0
270,1.4
285,3.7
300,4.1
315,4.0
330,4.0
345,1.4

C/C(CF)=N/O

C1-C2-C3-F4 angle (degrees),energy (kJ/mol)
0,0.0
15,0.8
30,2.9
45,5.4
60,8.0
75,10.4
90,12.2
105,13.6
120,16.0
135,20.0
150,24.6
165,27.6
180,28.6
195,27.6
210,24.6
225,20.0
240,16.0
255,13.6
270,12.2
285,10.4
300,8.0
315,5.4
330,2.9
345,0.8